Enthalpies of isomers of C10H9N5O, calculated (isolated molecules, 298.15 K, ±1.1 kJ/mol):

| isomer | relative enthalpy (kJ/mol) |
| --- | --- |
| C#Cc1cnc2c(n1)O[C@@H](N)[C@@H](C#N)CN2 | 0 |
| C#Cc1cnc2c(n1)O[C@@H](N)[C@H](C#N)CN2 | 3 |